Computed enthalpies of isomers (gas phase, 298.15 K):

**C8H14O3S (±0.2 kcal/mol)**

isomer: enthalpy above the lowest of these (kcal/mol)
CC(=O)[C@@H]1CC[C@@H](S(C)(=O)=O)C1: 0.0
CC(=O)[C@@H]1CC[C@H](S(C)(=O)=O)C1: 0.4

**C4H8N6O (±0.2 kcal/mol)**

NC(N)(/C=N/O)c1cn[nH]n1: 0.0
NC(N)(/C=N\O)c1cn[nH]n1: 1.2

**C5H13O2P (±0.4 kcal/mol)**

CP(C)(=O)CCCO: 0.0
COCCP(C)(C)=O: 13.4
CP(C)C[C@@H](O)CO: 38.3
CP(C)COCCO: 51.8
COCOCP(C)C: 56.6

**C17H25NO3 (±0.9 kcal/mol)**

Cc1ccc(C(=O)O[C@@H]2CCCCN[C@H]3CCCC[C@@H]32)o1: 0.0
CCO[C@@H](O)c1ccc(C[C@@]23CCN[C@@H]2COCC3)cc1: 10.8
CCOc1ccc(CC[C@@H](NO)C(=O)C2CCCC2)cc1: 37.6

**C5H7NO4 (±0.2 kcal/mol)**

CO/C=N/OC(=O)CC=O: 0.0
CO/C=N\OC(=O)CC=O: 3.3

**C9H10N2 (±0.5 kcal/mol)**

N#Cc1ccc(CCN)cc1: 0.0
N#CCCCc1ccncc1: 1.3
C=CC/N=C/c1ccncc1: 26.3

**C5H6FN (±0.3 kcal/mol)**

FCn1cccc1: 0.0
C/C(F)=C/CC#N: 5.6
C#CC(=N)CCF: 40.4
C#C/C=N/CCF: 48.8
C#CC[C@@H]1N[C@H]1F: 56.1
FN1C=CC=CC1: 58.5
C#CC[N@@]1C[C@@H]1F: 64.0
C#CC[C@@H]1C[N@@]1F: 98.1

**C12H13NO2 (±0.2 kcal/mol)**

CC(=O)O/C=C/[C@@H]1C[C@H]1c1ccncc1: 0.0
CC(=O)O/C=C\[C@@H]1C[C@H]1c1ccncc1: 0.1
CC(=O)O/C=C\[C@@H]1C[C@@H]1c1ccncc1: 0.3
CC(=O)O/C=C/[C@@H]1C[C@@H]1c1ccncc1: 0.8